## Proton affinities (calculated, gas phase, 298.15 K, from a machine-learned potential, ±2 kJ/mol)

### COC1C=CCC1

ion formed: atom | proton affinity (kJ/mol)
- C[OH+]C1C=CCC1: O | 839.6

### COC1CCC=C1N(C)C

- COC1CCC=C1[NH+](C)C: N | 958.9

### COCC1=CCCC1

- C[OH+]CC1=CCCC1: O | 830.5

### COCC1=CCCC1OC(C)=O

- C[OH+]CC1=CCCC1OC(C)=O: O | 914.0
- COCC1=CCCC1OC(C)=[OH+]: O | 914.0

### COCC1C=CCC1

- C[OH+]CC1C=CCC1: O | 843.5

### COCC1CCC=C1c1ccc([N+](=O)[O-])cc1

- C[OH+]CC1CCC=C1c1ccc([N+](=O)[O-])cc1: O | 828.3

### COc1ccc(C2CCC=C2CF)cc1

- C[OH+]c1ccc(C2CCC=C2CF)cc1: O | 799.5

### CP(C)C1=CCCC1

- C[PH+](C)C1=CCCC1: P | 970.9

### CP(C)C1CCC=C1C(F)(F)F

- C[PH+](C)C1CCC=C1C(F)(F)F: P | 959.6

### CP(C)C1CCC=C1Cl

- C[PH+](C)C1CCC=C1Cl: P | 962.9

### CP(C)C1CCC=C1[Si](C)(C)C

- C[PH+](C)C1CCC=C1[Si](C)(C)C: P | 984.3

### CP(C)C1CCC=C1c1ccc(F)cc1

- C[PH+](C)C1CCC=C1c1ccc(F)cc1: P | 978.2